Effects of one substituent, computed (isolated molecules, 298.15 K, ±0.5 kcal/mol)

**Bond dissociation enthalpy**

substituent: molecule | product | bond dissociation enthalpy (kcal/mol)
- methylthio: CSC(O)C(=O)OCS | CSC(O)C([O])=O + [CH2]S | 79.8
- benzyl: O=C(OCS)C(O)Cc1ccccc1 | [O]C(=O)C(O)Cc1ccccc1 + [CH2]S | 83.7
- aminomethyl: NCC(O)C(=O)OCS | NCC(O)C([O])=O + [CH2]S | 83.8
- acetamido: CC(=O)NC(O)C(=O)OCS | CC(=O)NC(O)C([O])=O + [CH2]S | 84.2
- acetoxy: CC(=O)OC(O)C(=O)OCS | CC(=O)OC(O)C([O])=O + [CH2]S | 84.3
- acetyl: CC(=O)C(O)C(=O)OCS | CC(=O)C(O)C([O])=O + [CH2]S | 84.3
- methoxycarbonyl: COC(=O)C(O)C(=O)OCS | COC(=O)C(O)C([O])=O + [CH2]S | 84.6
- hydroxymethyl: O=C(OCS)C(O)CO | [O]C(=O)C(O)CO + [CH2]S | 84.6
- formyl: O=CC(O)C(=O)OCS | [O]C(=O)C(O)C=O + [CH2]S | 84.7
- carbamoyl: NC(=O)C(O)C(=O)OCS | NC(=O)C(O)C([O])=O + [CH2]S | 84.8
- methyl: CC(O)C(=O)OCS | CC(O)C([O])=O + [CH2]S | 85.3
- carboxy: O=C(O)C(O)C(=O)OCS | [O]C(=O)C(O)C(=O)O + [CH2]S | 85.5
- ethyl: CCC(O)C(=O)OCS | CCC(O)C([O])=O + [CH2]S | 85.7
- isopropyl: CC(C)C(O)C(=O)OCS | CC(C)C(O)C([O])=O + [CH2]S | 85.8
- H: O=C(CO)OCS | [O]C(=O)CO + [CH2]S | 86.0
- vinyl: C=CC(O)C(=O)OCS | C=CC(O)C([O])=O + [CH2]S | 86.1
- trifluoromethyl: O=C(OCS)C(O)C(F)(F)F | [O]C(=O)C(O)C(F)(F)F + [CH2]S | 87.1
- nitro: O=C(OCS)C(O)[N+](=O)[O-] | [O]C(=O)C(O)[N+](=O)[O-] + [CH2]S | 87.6
- methylsulfonyl: CS(=O)(=O)C(O)C(=O)OCS | CS(=O)(=O)C(O)C([O])=O + [CH2]S | 87.7
- cyano: N#CC(O)C(=O)OCS | N#CC(O)C([O])=O + [CH2]S | 88.2

**Deprotonation enthalpy**

substituent: molecule | product | deprotonation enthalpy (kcal/mol)
- 4-nitrophenyl: O=C1CC(c2ccc([N+](=O)[O-])cc2)C(=O)N1 | O=C1C[C-](c2ccc([N+](=O)[O-])cc2)C(=O)N1 | 323.8
- nitro: O=C1CC([N+](=O)[O-])C(=O)N1 | O=C1C[C-]([N+](=O)[O-])C(=O)N1 | 325.8
- 2-thienyl: O=C1CC(c2cccs2)C(=O)N1 | O=C1C[C-](c2cccs2)C(=O)N1 | 339.1
- 2-furyl: O=C1CC(c2ccco2)C(=O)N1 | O=C1C[C-](c2ccco2)C(=O)N1 | 341.9
- difluoromethyl: O=C1CC(C(F)F)C(=O)N1 | O=C1C[C-](C(F)F)C(=O)N1 | 343.0
- 4-aminophenyl: Nc1ccc(C2CC(=O)NC2=O)cc1 | Nc1ccc([C-]2CC(=O)NC2=O)cc1 | 344.5
- silyl: O=C1CC([SiH3])C(=O)N1 | O=C1C[C-]([SiH3])C(=O)N1 | 346.0
- acetamido: CC(=O)NC1CC(=O)NC1=O | CC(=O)N[C-]1CC(=O)NC1=O | 348.1
- dimethylphosphino: CP(C)C1CC(=O)NC1=O | CP(C)[C-]1CC(=O)NC1=O | 348.5
- 2-hydroxyethyl: O=C1CC(CCO)C(=O)N1 | O=C1C[C-](CCO)C(=O)N1 | 348.7
- fluoromethyl: O=C1CC(CF)C(=O)N1 | O=C1C[C-](CF)C(=O)N1 | 348.8
- methylthio: CSC1CC(=O)NC1=O | CS[C-]1CC(=O)NC1=O | 348.9
- 2-oxopropyl: CC(=O)CC1CC(=O)NC1=O | CC(=O)C[C-]1CC(=O)NC1=O | 350.8
- hydroxymethyl: O=C1CC(CO)C(=O)N1 | O=C1C[C-](CO)C(=O)N1 | 352.9
- propargyl: C#CCC1CC(=O)NC1=O | C#CC[C-]1CC(=O)NC1=O | 355.4
- cyclobutyl: O=C1CC(C2CCC2)C(=O)N1 | O=C1C[C-](C2CCC2)C(=O)N1 | 356.8
- allyl: C=CCC1CC(=O)NC1=O | C=CC[C-]1CC(=O)NC1=O | 356.8
- tert-butyl: CC(C)(C)C1CC(=O)NC1=O | CC(C)(C)[C-]1CC(=O)NC1=O | 358.2
- methyl: CC1CC(=O)NC1=O | C[C-]1CC(=O)NC1=O | 359.9
- methoxy: COC1CC(=O)NC1=O | CO[C-]1CC(=O)NC1=O | 360.4

substituent: molecule | product | deprotonation enthalpy (kcal/mol)
- nitro: CB(C)C[N+](=O)[O-] | CB(C)[CH-][N+](=O)[O-] | 337.3
- methylsulfonyl: CB(C)CS(C)(=O)=O | CB(C)[CH-]S(C)(=O)=O | 339.8
- cyano: CB(C)CC#N | CB(C)[CH-]C#N | 340.7
- methylsulfinyl: CB(C)CS(C)=O | CB(C)[CH-]S(C)=O | 345.0
- carboxy: CB(C)CC(=O)O | CB(C)[CH-]C(=O)O | 346.4
- acetyl: CB(C)CC(C)=O | CB(C)[CH-]C(C)=O | 347.1
- methoxycarbonyl: COC(=O)CB(C)C | COC(=O)[CH-]B(C)C | 348.7
- carbamoyl: CB(C)CC(N)=O | CB(C)[CH-]C(N)=O | 350.4